Molecules relaxed and distorted: calculated positions (Å); atoms in the order of the SMILES, hydrogens last

CS(=O)(=O)[C@H]1CC[C@@H](CO)C1

137.8 kcal/mol higher:
atom x y z
C1 -0.707 1.825 -2.441
S2 -0.420 0.215 -1.790
O3 0.230 -0.398 -3.089
O4 -1.619 -0.267 -1.518
C5 0.823 0.430 -0.722
C6 0.199 1.162 0.518
C7 0.776 0.496 1.852
C8 0.589 -1.120 1.534
C9 -0.664 -1.617 1.786
O10 -1.682 -0.846 1.311
C11 1.025 -1.084 -0.051
H12 -1.319 2.341 -1.550
H13 -1.289 1.683 -3.246
H14 0.114 2.287 -2.804
H15 1.612 0.734 -1.173
H16 0.591 2.256 0.397
H17 -1.055 1.227 0.591
H18 0.158 0.774 2.595
H19 1.817 0.719 2.019
H20 1.344 -1.734 2.087
H21 -0.853 -1.564 2.955
H22 -0.742 -2.515 1.567
H23 -1.821 -0.974 0.219
H24 0.297 -1.865 -0.551
H25 2.015 -1.492 -0.110

Relaxed:
atom x y z
C1 -0.734 1.849 -2.427
S2 -0.389 0.176 -1.988
O3 0.279 -0.449 -3.092
O4 -1.615 -0.406 -1.497
C5 0.755 0.295 -0.633
C6 0.244 1.158 0.532
C7 0.759 0.437 1.780
C8 0.670 -1.056 1.439
C9 -0.687 -1.664 1.787
O10 -1.801 -0.928 1.323
C11 1.008 -1.123 -0.063
H12 -1.209 2.355 -1.593
H13 -1.411 1.796 -3.276
H14 0.194 2.336 -2.716
H15 1.663 0.706 -1.074
H16 0.597 2.186 0.459
H17 -0.845 1.160 0.549
H18 0.182 0.694 2.667
H19 1.799 0.711 1.961
H20 1.410 -1.625 2.005
H21 -0.789 -1.696 2.871
H22 -0.720 -2.696 1.421
H23 -1.828 -0.957 0.358
H24 0.416 -1.881 -0.578
H25 2.052 -1.383 -0.217

C/C=N/C(=O)C[Si](C)(C)C

33.5 kcal/mol higher:
atom x y z
C1 4.301 -0.265 0.222
C2 3.061 0.587 0.233
N3 1.926 0.214 0.127
C4 0.808 1.077 0.152
O5 0.889 2.079 -0.537
C6 -0.371 0.664 0.984
Si7 -1.635 -0.138 -0.104
C8 -2.905 -0.920 1.086
C9 -2.312 1.035 -1.293
C10 -0.809 -1.576 -0.949
H11 3.953 -1.281 0.069
H12 4.814 -0.108 1.081
H13 4.925 0.212 -0.607
H14 3.181 1.726 0.380
H15 -0.733 1.534 1.393
H16 -0.008 0.030 1.879
H17 -3.772 -1.397 0.557
H18 -2.545 -1.577 1.810
H19 -3.397 -0.075 1.737
H20 -2.920 0.541 -1.979
H21 -2.982 1.774 -0.715
H22 -1.557 1.490 -1.777
H23 -0.057 -1.291 -1.635
H24 -0.294 -2.293 -0.327
H25 -1.554 -2.132 -1.593

Relaxed:
atom x y z
C1 4.281 -0.187 0.195
C2 3.061 0.663 0.249
N3 1.891 0.172 0.140
C4 0.823 1.113 0.158
O5 0.837 2.115 -0.524
C6 -0.334 0.683 0.989
Si7 -1.624 -0.223 -0.071
C8 -2.929 -0.887 1.087
C9 -2.358 1.009 -1.258
C10 -0.798 -1.616 -0.993
H11 4.013 -1.226 0.027
H12 4.842 -0.098 1.126
H13 4.935 0.159 -0.606
H14 3.196 1.740 0.381
H15 -0.816 1.566 1.409
H16 -0.007 0.017 1.787
H17 -3.711 -1.402 0.528
H18 -2.504 -1.600 1.795
H19 -3.399 -0.086 1.656
H20 -3.008 0.516 -1.984
H21 -2.949 1.759 -0.732
H22 -1.570 1.531 -1.804
H23 -0.039 -1.237 -1.678
H24 -0.305 -2.306 -0.307
H25 -1.531 -2.178 -1.574